**Calculated enthalpies of isomers of C9H14 (gas phase, 298.15 K, ±0.8 kJ/mol)**

isomer	enthalpy above the lowest of these (kJ/mol)
C=CC/C=C/C1CCC1	0.0
C=CC/C=C\C1CCC1	5.1